Computed enthalpies of isomers (isolated molecules, 298.15 K)

C10H8N2O3 (±3 kJ/mol):

isomer	ΔH relative to the lowest isomer listed (kJ/mol)
NC(=O)c1c[nH]c2cc(C(=O)O)ccc12	0.0
CC(=O)c1nc2ccc(C(=O)O)cc2[nH]1	29.2
O=[N+]([O-])c1cnc2cc(CO)ccc2c1	414.2
O=[N+]([O-])Nc1ccc(-c2ccccc2)o1	510.6
Cc1ccc(-c2cc([N+](=O)[O-])on2)cc1	564.7

C7H12ClN (±0.8 kJ/mol):

isomer	ΔH relative to the lowest isomer listed (kJ/mol)
CC(C)(C)/N=C/C=C/Cl	0.0
CC(C)(C)/N=C/C=C\Cl	0.1
CC(C)(C)/N=C\C=C\Cl	21.6
CC(C)(C)/N=C\C=C/Cl	25.6